Enthalpies of isomers, calculated (gas phase, 298.15 K):

**C9H12O3 (±0.9 kJ/mol)**

isomer,enthalpy above the lowest of these (kJ/mol)
C=C(C)[C@H](C=O)/C=C/CC(=O)O,0.0
C=C(C)[C@H](C=O)/C=C\CC(=O)O,4.6

**C4H6N2O (±0.7 kJ/mol)**

isomer,enthalpy above the lowest of these (kJ/mol)
[N-]=[N+]=C/C=C/CO,0.0
[N-]=[N+]=C/C=C\CO,3.5

**C11H13N (±0.9 kJ/mol)**

isomer,enthalpy above the lowest of these (kJ/mol)
C#CC[C@H](C=C)C[C@@H](C#N)C=C,0.0
C#CC[C@H](C=C)C[C@H](C#N)C=C,3.2

**C13H18O3Si (±3 kJ/mol)**

isomer,enthalpy above the lowest of these (kJ/mol)
C[Si](C)(C)CC(=O)OC(=O)Cc1ccccc1,0.0
C[Si](C)(C)[C@H]1C(=O)OC[C@@H]1Oc1ccccc1,63.7
C[Si](C)(C)[C@H]1COC(=O)[C@H]1Oc1ccccc1,88.4
C[Si](C)(C)CC(=O)C(=O)COc1ccccc1,132.2
COc1ccc(C(=O)CC(=O)[Si](C)(C)C)cc1,140.8
C[Si](C)(C)C(=O)/C=C/[C@H](O)Oc1ccccc1,190.3

**C11H8O3 (±3 kJ/mol)**

isomer,enthalpy above the lowest of these (kJ/mol)
C=Cc1ccc2cc(C(=O)O)oc2c1,0.0
CC(=O)c1ccc2cc(C=O)oc2c1,22.6
C#Cc1cccc(C(=O)CC(=O)O)c1,90.3
C#Cc1cccc(C(=O)OCC=O)c1,154.9
C#CC#COc1c(C)cc(O)cc1O,381.2

**C14H11NO2S (±1.2 kJ/mol)**

isomer,enthalpy above the lowest of these (kJ/mol)
O=C1NC(=O)[C@H](c2cccs2)[C@H]1c1ccccc1,0.0
O=C1NC(=O)[C@H](c2ccccc2)[C@@H]1c1cccs1,5.5

**C11H12F2O2 (±3 kJ/mol)**

isomer,enthalpy above the lowest of these (kJ/mol)
CC(=O)O[C@H](CC(F)F)c1ccccc1,0.0
CC(=O)O[C@H](CCF)c1ccc(F)cc1,31.9
O=C(CC(F)F)[C@H](O)Cc1ccccc1,50.2
C=C[C@H](OC/C=C/c1ccco1)C(F)F,265.9

**C8H9NO (±0.8 kJ/mol)**

isomer,enthalpy above the lowest of these (kJ/mol)
N/C=C\Oc1ccccc1,0.0
N/C=C/Oc1ccccc1,14.2